Calculated proton affinities of C#CCB(O)O (isolated molecules, 298.15 K, ±1.8 kJ/mol):

| ion formed | atom | proton affinity (kJ/mol) |
| --- | --- | --- |
| C#CCB(O)[OH2+] | O | 760.1 |